Distorted molecules: computed positions (Å) and forces (eV/Å, ±0.009); atoms in the order of the SMILES, hydrogens last

# COC[C@H](NCF)C(=O)O

Energy above the relaxed shape: 2.985 eV

C1: at (0.496, 2.037, 1.946); force (-2.048, 0.809, -0.086)
O2: at (0.784, 1.018, 0.980); force (1.770, 2.279, 2.071)
C3: at (-0.367, 0.528, 0.365); force (3.567, -5.978, 5.057)
C4: at (0.290, -0.571, -0.488); force (-6.143, -2.098, 0.957)
N5: at (-0.909, -1.203, -1.141); force (-0.611, 10.853, -2.373)
C6: at (-1.101, -0.441, -2.442); force (-0.382, -3.937, 0.647)
F7: at (0.014, -0.609, -3.264); force (0.620, 0.401, 0.055)
C8: at (0.670, -1.757, 0.274); force (5.197, -4.750, 3.601)
O9: at (0.534, -2.966, -0.002); force (-0.509, 3.980, 0.416)
O10: at (1.613, -1.530, 1.392); force (-2.428, 1.991, -2.300)
H11: at (-0.118, 2.814, 1.472); force (0.276, 0.091, -0.393)
H12: at (1.272, 2.592, 2.467); force (0.871, -0.829, -0.632)
H13: at (-0.208, 1.725, 2.728); force (0.324, -0.791, -0.003)
H14: at (-0.822, 1.251, -0.075); force (-3.183, 4.239, -3.332)
H15: at (-1.002, 0.071, 1.236); force (0.573, 0.531, -1.948)
H16: at (1.050, -0.244, -1.100); force (1.631, 0.735, -1.460)
H17: at (-0.857, -2.087, -1.275); force (0.874, -7.244, -1.287)
H18: at (-1.186, 0.625, -2.258); force (-0.578, -0.177, -0.139)
H19: at (-1.852, -1.054, -3.041); force (0.102, 1.711, 1.041)
H20: at (1.623, -0.513, 1.455); force (0.080, -1.816, 0.109)

# CC(C)(C)/C=C(\O)CC1CCC1

Energy above the relaxed shape: 2.116 eV

C1: at (2.181, 1.612, -2.069); force (-1.833, -2.318, -3.013)
C2: at (1.752, 1.412, -0.641); force (3.451, 3.394, 0.101)
C3: at (3.115, 1.460, 0.176); force (-1.261, 0.167, 0.479)
C4: at (0.885, 2.568, -0.250); force (0.625, 2.964, 1.842)
C5: at (1.090, 0.206, -0.505); force (-4.288, -8.203, 2.075)
C6: at (0.503, -0.413, 0.693); force (2.897, 3.310, -4.331)
O7: at (0.588, 0.200, 1.889); force (-0.807, -0.884, 0.892)
C8: at (-0.223, -1.663, 0.695); force (2.212, -4.096, 0.784)
C9: at (-1.661, -1.553, 0.930); force (0.338, 1.441, 1.911)
C10: at (-2.401, -0.819, -0.106); force (-4.585, 1.240, -1.025)
C11: at (-3.651, -1.811, 0.206); force (-0.090, 0.852, 0.573)
C12: at (-2.582, -2.717, 0.812); force (-1.801, -2.901, 1.675)
H13: at (2.655, 2.522, -2.314); force (0.791, 1.061, 0.249)
H14: at (2.820, 0.736, -2.440); force (-0.755, 1.231, 0.582)
H15: at (1.238, 1.608, -2.785); force (1.609, -0.141, 1.387)
H16: at (3.759, 0.642, -0.152); force (0.021, 0.264, 0.126)
H17: at (2.911, 1.374, 1.258); force (0.224, -0.251, -0.365)
H18: at (3.571, 2.447, 0.064); force (0.183, -0.204, -0.285)
H19: at (1.455, 3.576, -0.435); force (-1.065, -1.708, 0.228)
H20: at (-0.054, 2.600, -0.782); force (-0.187, -0.078, -0.247)
H21: at (0.631, 2.604, 0.868); force (0.278, -0.149, -1.465)
H22: at (0.986, -0.521, -1.422); force (0.189, 1.603, 1.764)
H23: at (1.069, 1.003, 1.799); force (0.481, 0.827, -0.113)
H24: at (0.241, -2.419, 1.492); force (-0.766, 1.675, -1.202)
H25: at (-0.049, -2.246, -0.240); force (-0.073, 0.769, 0.309)
H26: at (-1.821, -1.008, 1.877); force (-0.031, -0.445, -0.087)
H27: at (-2.121, -0.982, -1.108); force (0.869, -0.575, -1.200)
H28: at (-2.741, 0.243, -0.109); force (0.893, -0.538, 0.720)
H29: at (-4.349, -1.422, 1.003); force (0.866, -0.124, -0.828)
H30: at (-4.268, -2.243, -0.581); force (0.212, 0.258, -0.178)
H31: at (-2.294, -3.487, 0.082); force (0.338, 0.378, 0.127)
H32: at (-2.949, -3.315, 1.754); force (1.063, 1.181, -1.486)